**Bonds broken and formed, calculated (isolated molecules, 298.15 K, bond dissociation enthalpies in kcal/mol, from a machine-learned potential, ±0.5 kcal/mol)**

CC(=O)CC(C)(N)O + chlorine (ClCl) -> CC(=O)C(Cl)C(C)(N)O + hydrogen chloride (Cl)
Broken: C-H in CC(=O)CC(C)(N)O 94.6, Cl-Cl in chlorine (ClCl) 57.8
Formed: C-Cl in CC(=O)C(Cl)C(C)(N)O 75.6, H-Cl in hydrogen chloride (Cl) 103.0
ΔH = 152.4 - 178.6 = -26.2 kcal/mol

Cc1c[nH]c(Cl)n1 + hydrogen sulfide (S) -> methanethiol (CS) + Clc1ncc[nH]1
Broken: C-C in Cc1c[nH]c(Cl)n1 110.4, S-H in hydrogen sulfide (S) 90.9
Formed: C-S in methanethiol (CS) 74.4, C-H in Clc1ncc[nH]1 118.1
ΔH = 201.3 - 192.5 = 8.8 kcal/mol